## Calculated geometry (gas phase, Å, at the energy minimum)

20
C8H9NO2
H 2.198 -0.553 -0.081
C 0.153 1.944 -0.579
H 1.916 -3.007 -0.273
C -1.028 -2.299 0.873
C 0.303 1.247 0.781
H -2.067 1.711 -0.665
H 1.271 1.543 1.183
H 0.099 3.025 -0.396
C -0.965 -0.918 1.018
N -0.018 -3.043 0.418
H -1.821 -0.379 1.402
C 1.266 -1.018 0.204
H -0.466 1.625 1.457
C 1.104 -2.393 0.094
H 0.859 1.292 -2.230
O 1.235 1.655 -1.417
C 0.207 -0.248 0.679
H -1.932 -2.833 1.136
C -1.144 1.553 -1.245
O -1.171 1.095 -2.361
SMILES: O=C[C@H](O)Cc1ccncc1

15
C4H5F3O2S
C -1.136 -1.584 -0.882
H -1.152 0.348 0.971
O 0.848 0.146 0.492
F 0.608 0.289 2.699
F 2.559 0.129 1.800
H -0.447 1.685 0.007
H -1.247 -2.176 -1.806
C -0.469 0.609 0.163
C -0.881 -0.103 -1.104
H -1.825 0.329 -1.448
H 1.334 -0.324 -1.881
F 1.432 1.959 1.639
C 1.347 0.623 1.640
S 0.247 0.152 -2.499
O -1.218 -2.083 0.209
SMILES: O=C[C@H](S)COC(F)(F)F

17
C3H9BO3Si
O -0.334 -0.873 2.109
H 0.082 -0.003 2.199
C 0.579 0.674 -0.638
H -1.234 -0.179 -2.497
H -2.143 0.354 -0.321
H 1.934 -0.726 0.269
O -0.555 -2.648 0.595
Si -1.177 0.754 -1.359
C 0.927 -0.748 -0.161
H 0.979 -1.399 -1.033
C 0.737 1.751 0.374
B -0.033 -1.426 0.909
H 0.807 2.773 -0.035
H -1.092 -2.989 1.314
H 1.214 0.967 -1.483
O 0.778 1.592 1.578
H -1.470 2.125 -1.819
SMILES: O=C[C@H]([SiH3])CB(O)O

16
C4H7BO4
O -2.533 -0.215 1.132
O -0.218 2.203 0.217
O 2.363 -1.238 -0.133
O 2.023 0.944 -0.942
C -0.854 -0.600 -0.526
C -2.248 -0.631 0.035
H -3.025 -1.050 -0.626
H -0.872 0.063 -1.396
B 1.600 -0.116 -0.213
H -0.364 1.399 2.051
H 0.170 -0.814 1.353
H 1.389 1.672 -0.898
C -0.175 1.255 0.978
C 0.179 -0.126 0.508
H -0.609 -1.596 -0.904
H 3.176 -1.150 -0.636
SMILES: O=CC[C@H](C=O)B(O)O